Computed conformers (gas phase, atoms numbered as in the SMILES, hydrogens last, ±0.4 kJ/mol)

C(=C/C1CC1)/C=C/C=C/c1cccs1

conformer: shape | relative energy (kJ/mol)
- 1: C1-C2-C3-C4 -146°; C2-C1-C6-C7 -179°; C6-C7-C8-C9 180°; C8-C9-C10-C11 -180° | 0.0
- 2: C1-C2-C3-C4 -147°; C2-C1-C6-C7 -179°; C6-C7-C8-C9 179°; C8-C9-C10-C11 0° | 4.5
- 3: C1-C2-C3-C4 -122°; C2-C1-C6-C7 -27°; C6-C7-C8-C9 178°; C8-C9-C10-C11 175° | 12.0
- 4: C1-C2-C3-C4 -150°; C2-C1-C6-C7 -178°; C6-C7-C8-C9 25°; C8-C9-C10-C11 -177° | 13.6
- 5: C1-C2-C3-C4 78°; C2-C1-C6-C7 178°; C6-C7-C8-C9 -27°; C8-C9-C10-C11 -14° | 18.2

C(/C=C\C1CCC1)=C/C=C/Oc1ccccc1

- 1: C8-C1-C2-C3 -179°; C2-C3-C4-C5 129°; C1-C8-C9-C10 -180°; C9-C10-O11-C12 153°; C10-O11-C12-C13 153° | 0.0
- 2: C8-C1-C2-C3 -178°; C2-C3-C4-C5 126°; C1-C8-C9-C10 180°; C9-C10-O11-C12 2°; C10-O11-C12-C13 89° | 1.7
- 3: C8-C1-C2-C3 -178°; C2-C3-C4-C5 -131°; C1-C8-C9-C10 180°; C9-C10-O11-C12 3°; C10-O11-C12-C13 -99° | 6.6
- 4: C8-C1-C2-C3 -177°; C2-C3-C4-C5 180°; C1-C8-C9-C10 179°; C9-C10-O11-C12 -155°; C10-O11-C12-C13 29° | 7.4

C(=C/C1CCC1)/C=C/C=C/Oc1ccccc1

- 1: C1-C2-C3-C4 129°; C2-C1-C7-C8 -180°; C7-C8-C9-C10 180°; C9-C10-O11-C12 -153°; C10-O11-C12-C13 27° | 0.0
- 2: C1-C2-C3-C4 -129°; C2-C1-C7-C8 178°; C7-C8-C9-C10 179°; C9-C10-O11-C12 149°; C10-O11-C12-C13 154° | 0.1
- 3: C1-C2-C3-C4 131°; C2-C1-C7-C8 180°; C7-C8-C9-C10 180°; C9-C10-O11-C12 6°; C10-O11-C12-C13 77° | 2.9
- 4: C1-C2-C3-C4 -170°; C2-C1-C7-C8 179°; C7-C8-C9-C10 179°; C9-C10-O11-C12 -154°; C10-O11-C12-C13 -153° | 7.6